## Conformers (computed, gas phase, atoms numbered as in the SMILES, hydrogens last, machine-learned potential, ±0.1 kcal/mol)

### C/C(=N/c1ccsc1)[C@H]1CCNCC[C@H]1C(F)F

conformer	shape	relative energy (kcal/mol)
1	C2-N3-C4-C5 -84°; C1-C2-C9-C10 -34°; C14-C15-C16-F17 62°	0.00
2	C2-N3-C4-C5 -101°; C1-C2-C9-C10 -76°; C14-C15-C16-F17 -58°	1.05
3	C2-N3-C4-C5 108°; C1-C2-C9-C10 -64°; C14-C15-C16-F17 53°	1.09
4	C2-N3-C4-C5 -91°; C1-C2-C9-C10 -35°; C14-C15-C16-F17 -50°	1.27

### C/C(=N/c1ccsc1)[C@H]1CCNCC[C@@H]1C(F)F

conformer	shape	relative energy (kcal/mol)
1	C2-N3-C4-C5 -88°; C1-C2-C9-C10 -59°; C14-C15-C16-F17 56°	0.00
2	C2-N3-C4-C5 -95°; C1-C2-C9-C10 -74°; C14-C15-C16-F17 176°	0.18
3	C2-N3-C4-C5 -93°; C1-C2-C9-C10 -71°; C14-C15-C16-F17 59°	1.09
4	C2-N3-C4-C5 -95°; C1-C2-C9-C10 -69°; C14-C15-C16-F17 -65°	1.13
5	C2-N3-C4-C5 -86°; C1-C2-C9-C10 -57°; C14-C15-C16-F17 -74°	1.62

### C/C(=N\c1ccsc1)[C@H]1CCNCC[C@@H]1C(F)F

conformer	shape	relative energy (kcal/mol)
1	C2-N3-C4-C5 -125°; C1-C2-C9-C10 93°; C14-C15-C16-F17 -63°	0.00
2	C2-N3-C4-C5 84°; C1-C2-C9-C10 96°; C14-C15-C16-F17 -62°	0.16
3	C2-N3-C4-C5 -95°; C1-C2-C9-C10 -58°; C14-C15-C16-F17 51°	1.48
4	C2-N3-C4-C5 -72°; C1-C2-C9-C10 -75°; C14-C15-C16-F17 174°	1.76
5	C2-N3-C4-C5 -94°; C1-C2-C9-C10 -47°; C14-C15-C16-F17 52°	2.22

### C/C(=N\c1cnon1)n1cnnc1CC[N+](=O)[O-]

conformer	shape	relative energy (kcal/mol)
1	C2-N3-C4-C5 -147°; C1-C2-N9-C10 -5°; N12-C13-C14-C15 104°; C13-C14-C15-N16 169°; C14-C15-N16-O17 -112°	0.00
2	C2-N3-C4-C5 -148°; C1-C2-N9-C10 -8°; N12-C13-C14-C15 104°; C13-C14-C15-N16 171°; C14-C15-N16-O17 74°	0.02
3	C2-N3-C4-C5 -137°; C1-C2-N9-C10 10°; N12-C13-C14-C15 -10°; C13-C14-C15-N16 -69°; C14-C15-N16-O17 -16°	0.55
4	C2-N3-C4-C5 -141°; C1-C2-N9-C10 -3°; N12-C13-C14-C15 0°; C13-C14-C15-N16 -179°; C14-C15-N16-O17 68°	0.67
5	C2-N3-C4-C5 -137°; C1-C2-N9-C10 -9°; N12-C13-C14-C15 110°; C13-C14-C15-N16 -51°; C14-C15-N16-O17 91°	1.57

### C/C(=N/c1nc2ccc(C(=O)C(C)C)c(C)c2s1)c1nnns1

conformer	shape	relative energy (kcal/mol)
1	C2-N3-C4-N5 -56°; C8-C9-C10-O11 -151°; C9-C10-C12-C13 63°; C1-C2-C19-N20 23°	0.00
2	C2-N3-C4-N5 -53°; C8-C9-C10-O11 145°; C9-C10-C12-C13 -65°; C1-C2-C19-N20 23°	0.03
3	C2-N3-C4-N5 -53°; C8-C9-C10-O11 -155°; C9-C10-C12-C13 139°; C1-C2-C19-N20 23°	0.27
4	C2-N3-C4-N5 -52°; C8-C9-C10-O11 42°; C9-C10-C12-C13 178°; C1-C2-C19-N20 24°	2.16

### C/C(=N\c1nc2ccc(C(=O)C(C)C)c(C)c2s1)c1nnns1

conformer	shape	relative energy (kcal/mol)
1	C2-N3-C4-N5 -40°; C8-C9-C10-O11 -151°; C9-C10-C12-C13 -174°; C1-C2-C19-N20 -1°	0.00
2	C2-N3-C4-N5 -42°; C8-C9-C10-O11 143°; C9-C10-C12-C13 -67°; C1-C2-C19-N20 -2°	0.03
3	C2-N3-C4-N5 -36°; C8-C9-C10-O11 -153°; C9-C10-C12-C13 -100°; C1-C2-C19-N20 -1°	0.26
4	C2-N3-C4-N5 -35°; C8-C9-C10-O11 -49°; C9-C10-C12-C13 147°; C1-C2-C19-N20 -1°	1.56